Reaction energies, calculated (isolated molecules, 298.15 K, ±3 kJ/mol)

{"reaction": "C=CCNC(S)C(=O)O + C = C=CCNCS + CC(=O)O", "reaction_enthalpy_kj_per_mol": 7}
{"reaction": "C=CCNC(S)C(=O)O + C=CC=C = O=C(O)C(S)NCC1CC=CCC1", "reaction_enthalpy_kj_per_mol": -168}